**Geometry (computed, gas phase, Å, at the energy minimum)**

27
C9H15NO2
H -2.26 2.06 -0.95
H 1.09 -0.71 -3.00
C 1.50 -0.44 -2.02
C -0.59 0.88 -1.51
C -1.27 1.37 0.87
O -0.42 1.47 -2.55
H 1.48 -0.75 0.71
C 0.34 -0.23 -1.05
H -0.27 -1.14 -1.03
H -0.51 -1.65 3.58
H 1.44 0.97 0.36
H 1.90 1.46 -2.59
C -0.34 0.27 1.36
H -0.74 2.32 0.94
C -0.36 -2.01 2.56
H 3.22 0.51 -2.55
C 0.82 0.06 0.38
H -0.80 -3.00 2.47
H -2.42 0.33 -0.62
H 2.09 -1.29 -1.67
H 0.10 0.57 2.32
O -2.12 -1.32 1.11
C -1.05 -1.05 1.62
H -2.15 1.44 1.52
N 2.37 0.73 -2.06
H 0.71 -2.05 2.39
C -1.74 1.18 -0.58
SMILES: CC(=O)[C@@H]1CCC(=O)[C@@H](CN)C1

13
C3H7NOS
H -2.96 0.17 1.26
C -1.50 0.91 -0.33
C 0.51 -0.18 -0.75
H 0.45 -1.07 -1.38
H 2.58 -0.51 -0.26
C 1.63 -0.37 0.26
S -3.04 1.22 0.44
N -0.74 -0.06 -0.03
H -1.26 1.64 -1.10
O 1.41 -1.51 1.05
H 0.49 -1.47 1.34
H 0.71 0.69 -1.39
H 1.71 0.53 0.88
SMILES: OCC/N=C/S

13
C3H7NOS
H 0.58 0.94 0.94
H -2.07 -1.57 0.86
S -0.27 -1.17 2.46
C 0.55 0.33 0.03
C 0.72 1.20 -1.20
H 1.36 -0.40 0.08
H -1.20 -1.93 3.05
H -0.14 -0.09 -2.31
H 1.70 1.69 -1.18
C -1.13 -1.03 0.92
O 0.67 0.43 -2.38
N -0.72 -0.37 -0.08
H -0.05 1.98 -1.20
SMILES: OCC/N=C\S

17
C6H8BrNO
H -0.04 -0.47 1.03
Br -0.35 1.97 1.27
H -2.02 0.79 -0.97
C 2.56 -0.55 0.67
H -2.32 -1.23 1.38
C -0.28 0.28 0.28
H 0.55 1.15 -1.49
C 2.20 0.52 -0.27
C 0.77 0.34 -0.80
H -3.66 -0.68 0.25
C -1.65 0.03 -0.28
C -2.60 -0.81 0.43
H 2.29 1.47 0.24
H 0.70 -0.60 -1.35
N 2.80 -1.40 1.41
O -1.86 -1.31 -0.70
H 2.91 0.51 -1.10
SMILES: N#CCC[C@@H](Br)[C@@H]1CO1

22
C8H14
C -2.12 -1.46 -1.38
C 1.45 -0.68 -0.26
C 2.58 -1.32 0.54
C -1.81 1.04 1.02
H 0.09 2.37 -0.48
H -2.72 1.43 0.56
H 0.82 0.70 1.26
H 0.13 1.23 -1.83
H 0.99 -1.42 -0.92
C -0.86 0.48 -0.04
H 3.35 -1.71 -0.12
H 1.86 0.11 -0.90
H -1.37 2.06 -1.43
C -1.55 -0.59 -0.78
H 2.20 -2.15 1.14
H 3.04 -0.60 1.21
H -2.62 -2.24 -1.91
H 0.05 -0.87 1.36
H -2.10 0.26 1.73
C -0.48 1.60 -1.01
C 0.38 -0.10 0.66
H -1.32 1.84 1.57
SMILES: C#CC(C)(C)CCC

24
C8H12O4
H -0.92 -0.44 -2.41
O -1.24 0.12 1.48
C 1.17 -1.78 1.36
O 1.87 -1.92 2.32
C 0.29 -1.01 -0.72
H 1.83 0.04 0.45
H 1.42 0.89 2.90
H -1.16 1.86 -3.11
H -0.31 -3.10 -1.06
H 1.08 2.12 1.68
H -0.32 3.09 -2.13
H -1.36 -2.20 0.07
C -0.34 -2.33 -0.29
H -1.78 2.30 -1.50
C -0.87 2.16 -2.09
O -0.03 1.19 -1.50
H -1.60 0.03 -0.84
C 0.62 1.37 2.32
C 0.89 -0.49 0.59
O 0.47 -2.80 0.81
C -0.67 -0.06 -1.41
C -0.04 0.34 1.46
H -0.10 1.83 2.99
H 1.12 -1.21 -1.39
SMILES: COC[C@@H]1COC(=O)[C@@H]1C(C)=O